## Heats of reaction, calculated (isolated molecules, 298.15 K, machine-learned potential, ±0.6 kcal/mol)

reaction	type	reaction enthalpy (kcal/mol)	Gibbs energy of reaction (kcal/mol)
CCCC=CCOC + water (O) = CCCC(O)CCOC	addition of water to the C=C bond	-12.8	-0.8
CCCC=CCOC(C)=O + methane (C) = C=CCCC + ethyl acetate (CCOC(C)=O)	exchange of groups with methane	3.7	1.2
CCCC=CCOOC + hydrogen ([H][H]) = CCCC=CCO + methanol (CO)	reduction of the peroxide with hydrogen	-67.0	-71.1
CCCC=CCOS(C)(=O)=O + 1,3-butadiene (C=CC=C) = CCCC1CC=CCC1COS(C)(=O)=O	Diels-Alder reaction with 1,3-butadiene	-40.0	-24.3
CCCC=CCS + 1,3-butadiene (C=CC=C) = CCCC1CC=CCC1CS	Diels-Alder reaction with 1,3-butadiene	-37.9	-21.9
CCCC=CCS(C)(=O)=O + chlorine (ClCl) = CC(Cl)CC=CCS(C)(=O)=O + hydrogen chloride (Cl)	chlorination of a saturated carbon	-31.6	-30.7
CN(C)CC=CCBr + hydrogen bromide (Br) = CN(C)CCC(Br)CBr	addition of hydrogen bromide to the C=C bond	-18.1	-6.7
CN(C)CC=CCC#N + hydrogen chloride (Cl) = CN(C)CCC(Cl)CC#N	addition of hydrogen chloride to the C=C bond	-16.1	-4.9